# Proton affinities of C=CC(OCC=COc1ccccc1)C1CO1 (computed, gas phase, 298.15 K, ±3 kJ/mol)

ion formed                     atom  proton affinity (kJ/mol)
C=CC(OCC=COc1ccccc1)C1C[OH+]1  O     885.9
C=CC([OH+]CC=COc1ccccc1)C1CO1  O     874.9